Geometry and vibrations of O=[N+]([O-])[C@H]1CCC=C[C@@H]1[C@H]1CO1, C8H11NO3 (computed, gas phase, Å, at the energy minimum)

23
C8H11NO3
H -0.274 -3.106 -1.197
H -1.665 0.539 0.287
C 0.207 -2.186 -0.863
C 0.136 -0.426 0.884
O -1.345 -0.220 2.670
N -0.175 -0.148 2.326
H 1.212 -0.281 0.805
H 1.282 -2.385 -0.875
C -0.254 -1.856 0.552
C -0.610 0.567 -0.001
H -0.025 -1.292 -2.880
C -0.477 0.149 -1.439
H -1.338 -1.942 0.629
O 0.759 0.127 3.064
H -0.708 0.907 -2.175
H 1.408 2.001 -1.349
H -0.252 2.337 1.259
C 0.965 2.571 -0.541
C -0.109 1.973 0.247
H 0.190 -2.543 1.274
C -0.106 -1.074 -1.822
H 1.583 3.343 -0.101
O -0.403 2.944 -0.753

Vibrational wavenumbers, cm⁻¹: 31, 70, 82, 139, 154, 218, 241, 302, 344, 380, 420, 480, 552, 598, 688, 714, 732, 789, 816, 880, 888, 893, 937, 970, 985, 1007, 1025, 1064, 1090, 1097, 1121, 1134, 1165, 1181, 1204, 1226, 1255, 1292, 1308, 1321, 1337, 1374, 1380, 1389, 1410, 1423, 1452, 1486, 1505, 1534, 1609, 1702, 3028, 3032, 3058, 3078, 3101, 3115, 3117, 3128, 3167, 3192, 3213
Zero-point energy: 5.122 eV
Entropy at 298.15 K (vibrations below 60 cm^-1 counted as 60): 430.5 J/(mol K)
Rotational constants (GHz): 1.103, 0.934, 0.589